## Calculated binding of pairs of molecules (isolated molecules, best geometry found, against the relaxed molecules far apart, ±0.4 kJ/mol)

{"pair": "C#CCCP with methane, C", "binding_energy_kj_per_mol": 7}
{"pair": "BrCCC1CC1 with furan, c1ccoc1", "binding_energy_kj_per_mol": 19}
{"pair": "C/C=C/[N+](=O)[O-] with methyl formate, COC=O", "binding_energy_kj_per_mol": 23}
{"pair": "C=CCC(N)=O with hydrogen fluoride, F", "binding_energy_kj_per_mol": 58}